**Conformers (calculated, gas phase, atoms numbered as in the SMILES, hydrogens last, ±0.004 eV)**

C=C(/C=C\c1ccc(OC)cc1)P(C)C

{"conformer": "1", "shape": "C1-C2-C3-C4 52°; C3-C4-C5-C6 35°; C7-C8-O9-C10 179°; C1-C2-P13-C14 -14°", "energy_above_the_lowest_ev": 0.000}
{"conformer": "2", "shape": "C1-C2-C3-C4 60°; C3-C4-C5-C6 22°; C7-C8-O9-C10 179°; C1-C2-P13-C14 -118°", "energy_above_the_lowest_ev": 0.003}
{"conformer": "3", "shape": "C1-C2-C3-C4 60°; C3-C4-C5-C6 27°; C7-C8-O9-C10 -180°; C1-C2-P13-C14 125°", "energy_above_the_lowest_ev": 0.004}
{"conformer": "4", "shape": "C1-C2-C3-C4 59°; C3-C4-C5-C6 31°; C7-C8-O9-C10 1°; C1-C2-P13-C14 128°", "energy_above_the_lowest_ev": 0.007}
{"conformer": "5", "shape": "C1-C2-C3-C4 -64°; C3-C4-C5-C6 -34°; C7-C8-O9-C10 -180°; C1-C2-P13-C14 -25°", "energy_above_the_lowest_ev": 0.026}

C=C(/C=C/c1ccc(OC)cc1)S(C)(=O)=O

{"conformer": "1", "shape": "C1-C2-C3-C4 168°; C3-C4-C5-C6 169°; C7-C8-O9-C10 0°; C1-C2-S13-C14 112°", "energy_above_the_lowest_ev": 0.000}
{"conformer": "2", "shape": "C1-C2-C3-C4 170°; C3-C4-C5-C6 -14°; C7-C8-O9-C10 0°; C1-C2-S13-C14 112°", "energy_above_the_lowest_ev": 0.012}
{"conformer": "3", "shape": "C1-C2-C3-C4 -36°; C3-C4-C5-C6 -5°; C7-C8-O9-C10 -180°; C1-C2-S13-C14 112°", "energy_above_the_lowest_ev": 0.022}
{"conformer": "4", "shape": "C1-C2-C3-C4 -37°; C3-C4-C5-C6 169°; C7-C8-O9-C10 -179°; C1-C2-S13-C14 113°", "energy_above_the_lowest_ev": 0.027}

C=C(/C=C\c1ccc(OC)cc1)S(C)(=O)=O

{"conformer": "1", "shape": "C1-C2-C3-C4 -47°; C3-C4-C5-C6 -35°; C7-C8-O9-C10 -179°; C1-C2-S13-C14 115°", "energy_above_the_lowest_ev": 0.000}
{"conformer": "2", "shape": "C1-C2-C3-C4 -45°; C3-C4-C5-C6 140°; C7-C8-O9-C10 -2°; C1-C2-S13-C14 113°", "energy_above_the_lowest_ev": 0.001}
{"conformer": "3", "shape": "C1-C2-C3-C4 -47°; C3-C4-C5-C6 144°; C7-C8-O9-C10 179°; C1-C2-S13-C14 115°", "energy_above_the_lowest_ev": 0.004}
{"conformer": "4", "shape": "C1-C2-C3-C4 -64°; C3-C4-C5-C6 -39°; C7-C8-O9-C10 1°; C1-C2-S13-C14 -123°", "energy_above_the_lowest_ev": 0.022}

C=C(/C=C/c1ccc(OC)cc1)SC

{"conformer": "1", "shape": "C1-C2-C3-C4 168°; C3-C4-C5-C6 -2°; C7-C8-O9-C10 -179°; C1-C2-S13-C14 115°", "energy_above_the_lowest_ev": 0.000}
{"conformer": "2", "shape": "C1-C2-C3-C4 -167°; C3-C4-C5-C6 10°; C7-C8-O9-C10 1°; C1-C2-S13-C14 -116°", "energy_above_the_lowest_ev": 0.011}
{"conformer": "3", "shape": "C1-C2-C3-C4 43°; C3-C4-C5-C6 15°; C7-C8-O9-C10 -1°; C1-C2-S13-C14 -135°", "energy_above_the_lowest_ev": 0.067}

C=C(/C=C/c1ccc(OC)cc1)c1ccco1

{"conformer": "1", "shape": "C1-C2-C3-C4 -162°; C3-C4-C5-C6 6°; C7-C8-O9-C10 179°; C1-C2-C13-C14 -151°", "energy_above_the_lowest_ev": 0.000}
{"conformer": "2", "shape": "C1-C2-C3-C4 -160°; C3-C4-C5-C6 16°; C7-C8-O9-C10 0°; C1-C2-C13-C14 -153°", "energy_above_the_lowest_ev": 0.009}
{"conformer": "3", "shape": "C1-C2-C3-C4 37°; C3-C4-C5-C6 -166°; C7-C8-O9-C10 0°; C1-C2-C13-C14 -172°", "energy_above_the_lowest_ev": 0.009}
{"conformer": "4", "shape": "C1-C2-C3-C4 37°; C3-C4-C5-C6 -174°; C7-C8-O9-C10 0°; C1-C2-C13-C14 -173°", "energy_above_the_lowest_ev": 0.010}
{"conformer": "5", "shape": "C1-C2-C3-C4 -38°; C3-C4-C5-C6 164°; C7-C8-O9-C10 -179°; C1-C2-C13-C14 172°", "energy_above_the_lowest_ev": 0.017}

C=C(/C=C/c1ccc([N+](=O)[O-])cc1)B(O)O

{"conformer": "1", "shape": "C1-C2-C3-C4 180°; C3-C4-C5-C6 0°; C7-C8-N9-O10 178°; C1-C2-B14-O15 148°; C2-B14-O15-H25 -179°", "energy_above_the_lowest_ev": 0.000}
{"conformer": "2", "shape": "C1-C2-C3-C4 165°; C3-C4-C5-C6 -175°; C7-C8-N9-O10 -179°; C1-C2-B14-O15 -30°; C2-B14-O15-H25 175°", "energy_above_the_lowest_ev": 0.008}